Computed effects of one substituent (gas phase, 298.15 K, machine-learned potential, ±0.02 eV)

**Bond dissociation enthalpy**

substituent      molecule                   product                            bond dissociation enthalpy (eV)
tert-butyl       CC(C)(C)c1ccc(C(N)=O)nn1   CC(C)(C)c1[c]cc(C(N)=O)nn1 + [H]   4.796
amino            NC(=O)c1ccc(N)nn1          NC(=O)c1c[c]c(N)nn1 + [H]          4.829
benzyl           NC(=O)c1ccc(Cc2ccccc2)nn1  NC(=O)c1c[c]c(Cc2ccccc2)nn1 + [H]  4.850
aminomethyl      NCc1ccc(C(N)=O)nn1         NCc1[c]cc(C(N)=O)nn1 + [H]         4.854
H                NC(=O)c1cccnn1             NC(=O)c1c[c]cnn1 + [H]             4.858
hydroxymethyl    NC(=O)c1ccc(CO)nn1         NC(=O)c1c[c]c(CO)nn1 + [H]         4.861
methylthio       CSc1ccc(C(N)=O)nn1         CSc1[c]cc(C(N)=O)nn1 + [H]         4.864
acetoxy          CC(=O)Oc1ccc(C(N)=O)nn1    CC(=O)Oc1[c]cc(C(N)=O)nn1 + [H]    4.899
chloro           NC(=O)c1ccc(Cl)nn1         NC(=O)c1c[c]c(Cl)nn1 + [H]         4.918
cyano            N#Cc1ccc(C(N)=O)nn1        N#Cc1[c]cc(C(N)=O)nn1 + [H]        4.920
fluoro           NC(=O)c1ccc(F)nn1          NC(=O)c1c[c]c(F)nn1 + [H]          4.940
methoxycarbonyl  COC(=O)c1ccc(C(N)=O)nn1    COC(=O)c1[c]cc(C(N)=O)nn1 + [H]    4.948

substituent      molecule                   product                              bond dissociation enthalpy (eV)
ethyl            CCCOC(=O)NCNC(C)=O         CCCOC([NH])=O + [CH2]NC(C)=O         4.072
isopropyl        CC(=O)NCNC(=O)OCC(C)C      [CH2]NC(C)=O + CC(C)COC([NH])=O      4.076
tert-butyl       CC(=O)NCNC(=O)OCC(C)(C)C   [CH2]NC(C)=O + CC(C)(C)COC([NH])=O   4.080
benzyl           CC(=O)NCNC(=O)OCCc1ccccc1  [CH2]NC(C)=O + [NH]C(=O)OCCc1ccccc1  4.083
aminomethyl      CC(=O)NCNC(=O)OCCN         [CH2]NC(C)=O + [NH]C(=O)OCCN         4.084
cyclopropyl      CC(=O)NCNC(=O)OCC1CC1      [CH2]NC(C)=O + [NH]C(=O)OCC1CC1      4.086
vinyl            C=CCOC(=O)NCNC(C)=O        C=CCOC([NH])=O + [CH2]NC(C)=O        4.089
formyl           CC(=O)NCNC(=O)OCC=O        [CH2]NC(C)=O + [NH]C(=O)OCC=O        4.107
mercapto         CC(=O)NCNC(=O)OCS          [CH2]NC(C)=O + [NH]C(=O)OCS          4.107
methoxy          COCOC(=O)NCNC(C)=O         COCOC([NH])=O + [CH2]NC(C)=O         4.113
carboxy          CC(=O)NCNC(=O)OCC(=O)O     [CH2]NC(C)=O + [NH]C(=O)OCC(=O)O     4.133
trifluoromethyl  CC(=O)NCNC(=O)OCC(F)(F)F   [CH2]NC(C)=O + [NH]C(=O)OCC(F)(F)F   4.145

**Deprotonation enthalpy**

substituent                molecule                        product                            deprotonation enthalpy (eV)
4-(trifluoromethyl)phenyl  NC(=O)C(Br)Cc1ccc(C(F)(F)F)cc1  NC(=O)[C-](Br)Cc1ccc(C(F)(F)F)cc1  15.377
hydroxy                    NC(=O)C(Br)CO                   NC(=O)[C-](Br)CO                   15.551
silyl                      NC(=O)C(Br)C[SiH3]              NC(=O)[C-](Br)C[SiH3]              15.671
benzyl                     NC(=O)C(Br)CCc1ccccc1           NC(=O)[C-](Br)CCc1ccccc1           15.678
methyl                     CCC(Br)C(N)=O                   CC[C-](Br)C(N)=O                   15.824
H                          CC(Br)C(N)=O                    C[C-](Br)C(N)=O                    15.861